# Enthalpies of isomers of C13H20ClFN2O5 (computed, isolated molecules, 298.15 K, ±0.3 kcal/mol)

isomer: relative enthalpy (kcal/mol)
- CC(C)(Cl)[C@]1([N+](=O)[O-])CC[C@@H](OC(=O)[C@H]2[C@@H](CN)C[C@@H]2F)O1: 0.0
- CC(C)(Cl)[C@]1([N+](=O)[O-])CC[C@H](OC(=O)[C@@H]2[C@H](CN)C[C@H]2F)O1: 0.0
- CC(C)(Cl)[C@]1([N+](=O)[O-])CC[C@H](OC(=O)[C@H]2[C@@H](CN)C[C@H]2F)O1: 3.2
- CC(C)(Cl)[C@]1([N+](=O)[O-])CC[C@H](OC(=O)[C@@H]2[C@H](CN)C[C@@H]2F)O1: 4.3